Conformers of CNc1ccc(S(C)(=O)=O)s1, computed (gas phase, atoms numbered as in the SMILES, hydrogens last, ±0.1 kcal/mol)

{"conformer": "1", "shape": "C1-N2-C3-C4 14°; C5-C6-S7-C8 96°", "relative_energy_kcal_per_mol": 0.00}
{"conformer": "2", "shape": "C1-N2-C3-C4 167°; C5-C6-S7-C8 94°", "relative_energy_kcal_per_mol": 0.15}
{"conformer": "3", "shape": "C1-N2-C3-C4 166°; C5-C6-S7-C8 -93°", "relative_energy_kcal_per_mol": 0.34}